**Geometry (computed, gas phase, Å, at the energy minimum)**

CS/C=C/C=C/c1ccc(C)cc1, C12H14S:

Rotational constants (GHz): 3.400, 0.181, 0.173

27
CS/C=C/C=C/c1ccc(C)cc1 C12H14S
C -4.5825 0.8510 4.3536
S -2.8176 0.6039 4.6201
C -2.2615 0.6567 2.9686
C -1.1569 0.0185 2.5441
C -0.6324 0.1524 1.2052
C 0.4792 -0.4823 0.7868
C 1.0803 -0.4108 -0.5431
C 0.5733 0.3923 -1.5744
C 1.1824 0.4211 -2.8171
C 2.3211 -0.3449 -3.0872
C 2.9773 -0.2897 -4.4372
C 2.8258 -1.1427 -2.0659
C 2.2169 -1.1745 -0.8157
H -4.7574 1.7749 3.8069
H -5.0169 0.0107 3.8187
H -5.0415 0.9302 5.3357
H -2.8222 1.2975 2.2959
H -0.6189 -0.6266 3.2306
H -1.1824 0.7970 0.5285
H 0.9971 -1.1177 1.4985
H -0.3044 1.0007 -1.4053
H 0.7697 1.0491 -3.5968
H 2.2529 -0.4652 -5.2320
H 3.7624 -1.0381 -4.5218
H 3.4247 0.6891 -4.6127
H 3.7043 -1.7482 -2.2473
H 2.6273 -1.8043 -0.0367

CS/C=C\C=C/c1ccc(C)cc1, C12H14S:

Rotational constants (GHz): 2.402, 0.231, 0.216

27
CS/C=C\C=C/c1ccc(C)cc1 C12H14S
C -0.1164 0.9439 5.8033
S 0.4278 1.6079 4.2195
C -0.0085 0.2675 3.1895
C -0.1931 0.3605 1.8590
C -0.1835 1.6076 1.1233
C -0.1683 1.7512 -0.2174
C -0.0401 0.6955 -1.2284
C 0.7549 -0.4412 -1.0457
C 0.8507 -1.4093 -2.0369
C 0.1659 -1.2790 -3.2447
C 0.2540 -2.3435 -4.3010
C -0.6046 -0.1331 -3.4389
C -0.6998 0.8397 -2.4534
H 0.1668 1.6685 6.5624
H -1.1945 0.8105 5.8189
H 0.3835 0.0006 6.0113
H -0.0764 -0.6931 3.6848
H -0.3940 -0.5545 1.3180
H -0.2479 2.5099 1.7218
H -0.2819 2.7557 -0.6091
H 1.3289 -0.5497 -0.1363
H 1.4812 -2.2745 -1.8747
H 1.2376 -2.8101 -4.3051
H -0.4828 -3.1282 -4.1244
H 0.0672 -1.9303 -5.2905
H -1.1288 0.0028 -4.3763
H -1.2980 1.7247 -2.6292